Bond dissociation enthalpies (calculated, gas phase, 298.15 K, ±0.02 eV)

C=Cc1cccc(C=CC)c1:

{"bond": "C-C", "radicals_formed": "vinyl radical ([CH]=C) + CC=Cc1c[c]ccc1", "bond_dissociation_enthalpy_ev": 5.017}
{"bond": "C-C", "radicals_formed": "C=Cc1c[c]ccc1 + [CH]=CC", "bond_dissociation_enthalpy_ev": 5.051}
{"bond": "C-C", "radicals_formed": "[CH]=Cc1cccc(C=C)c1 + methyl radical ([CH3])", "bond_dissociation_enthalpy_ev": 4.403}
{"bond": "C-H", "radicals_formed": "[CH]=Cc1cccc(C=CC)c1 + hydrogen atom ([H])", "bond_dissociation_enthalpy_ev": 4.852}
{"bond": "C-H", "radicals_formed": "C=[C]c1cccc(C=CC)c1 + hydrogen atom ([H])", "bond_dissociation_enthalpy_ev": 4.473}
{"bond": "C-H", "radicals_formed": "C=Cc1[c]ccc(C=CC)c1 + hydrogen atom ([H])", "bond_dissociation_enthalpy_ev": 4.881}
{"bond": "C-H", "radicals_formed": "C=Cc1c[c]cc(C=CC)c1 + hydrogen atom ([H])", "bond_dissociation_enthalpy_ev": 4.877}
{"bond": "C-H", "radicals_formed": "C=Cc1cc[c]c(C=CC)c1 + hydrogen atom ([H])", "bond_dissociation_enthalpy_ev": 4.867}
{"bond": "C-H", "radicals_formed": "C=Cc1cccc([C]=CC)c1 + hydrogen atom ([H])", "bond_dissociation_enthalpy_ev": 4.517}
{"bond": "C-H", "radicals_formed": "C=Cc1cccc(C=[C]C)c1 + hydrogen atom ([H])", "bond_dissociation_enthalpy_ev": 4.673}
{"bond": "C-H", "radicals_formed": "[CH2]C=Cc1cccc(C=C)c1 + hydrogen atom ([H])", "bond_dissociation_enthalpy_ev": 3.588}
{"bond": "C-H", "radicals_formed": "C=Cc1[c]c(C=CC)ccc1 + hydrogen atom ([H])", "bond_dissociation_enthalpy_ev": 4.874}

C=Cc1cccc(C=CC=O)c1:

{"bond": "C-C", "radicals_formed": "vinyl radical ([CH]=C) + O=CC=Cc1c[c]ccc1", "bond_dissociation_enthalpy_ev": 5.034}
{"bond": "C-C", "radicals_formed": "C=Cc1c[c]ccc1 + [CH]=CC=O", "bond_dissociation_enthalpy_ev": 5.147}
{"bond": "C-C", "radicals_formed": "[CH]=Cc1cccc(C=C)c1 + formyl radical ([CH]=O)", "bond_dissociation_enthalpy_ev": 4.266}
{"bond": "C-H", "radicals_formed": "[CH]=Cc1cccc(C=CC=O)c1 + hydrogen atom ([H])", "bond_dissociation_enthalpy_ev": 4.810}
{"bond": "C-H", "radicals_formed": "C=[C]c1cccc(C=CC=O)c1 + hydrogen atom ([H])", "bond_dissociation_enthalpy_ev": 4.477}
{"bond": "C-H", "radicals_formed": "C=Cc1[c]ccc(C=CC=O)c1 + hydrogen atom ([H])", "bond_dissociation_enthalpy_ev": 4.879}
{"bond": "C-H", "radicals_formed": "C=Cc1c[c]cc(C=CC=O)c1 + hydrogen atom ([H])", "bond_dissociation_enthalpy_ev": 4.897}
{"bond": "C-H", "radicals_formed": "C=Cc1cc[c]c(C=CC=O)c1 + hydrogen atom ([H])", "bond_dissociation_enthalpy_ev": 4.898}
{"bond": "C-H", "radicals_formed": "C=Cc1cccc([C]=CC=O)c1 + hydrogen atom ([H])", "bond_dissociation_enthalpy_ev": 4.555}
{"bond": "C-H", "radicals_formed": "C=Cc1cccc(C=[C]C=O)c1 + hydrogen atom ([H])", "bond_dissociation_enthalpy_ev": 4.882}
{"bond": "C-H", "radicals_formed": "C=Cc1cccc(C=C[C]=O)c1 + hydrogen atom ([H])", "bond_dissociation_enthalpy_ev": 3.924}
{"bond": "C-H", "radicals_formed": "C=Cc1[c]c(C=CC=O)ccc1 + hydrogen atom ([H])", "bond_dissociation_enthalpy_ev": 4.887}

C=Cc1cccc(C=CCC#N)c1:

{"bond": "C-C", "radicals_formed": "vinyl radical ([CH]=C) + N#CCC=Cc1c[c]ccc1", "bond_dissociation_enthalpy_ev": 5.025}
{"bond": "C-C", "radicals_formed": "C=Cc1c[c]ccc1 + [CH]=CCC#N", "bond_dissociation_enthalpy_ev": 5.101}
{"bond": "C-C", "radicals_formed": "[CH]=Cc1cccc(C=C)c1 + [CH2]C#N", "bond_dissociation_enthalpy_ev": 4.076}
{"bond": "C-C", "radicals_formed": "[CH2]C=Cc1cccc(C=C)c1 + [C]#N", "bond_dissociation_enthalpy_ev": 4.387}
{"bond": "C-H", "radicals_formed": "[CH]=Cc1cccc(C=CCC#N)c1 + hydrogen atom ([H])", "bond_dissociation_enthalpy_ev": 4.813}
{"bond": "C-H", "radicals_formed": "C=[C]c1cccc(C=CCC#N)c1 + hydrogen atom ([H])", "bond_dissociation_enthalpy_ev": 4.488}
{"bond": "C-H", "radicals_formed": "C=Cc1[c]ccc(C=CCC#N)c1 + hydrogen atom ([H])", "bond_dissociation_enthalpy_ev": 4.881}
{"bond": "C-H", "radicals_formed": "C=Cc1c[c]cc(C=CCC#N)c1 + hydrogen atom ([H])", "bond_dissociation_enthalpy_ev": 4.889}
{"bond": "C-H", "radicals_formed": "C=Cc1cc[c]c(C=CCC#N)c1 + hydrogen atom ([H])", "bond_dissociation_enthalpy_ev": 4.865}
{"bond": "C-H", "radicals_formed": "C=Cc1cccc([C]=CCC#N)c1 + hydrogen atom ([H])", "bond_dissociation_enthalpy_ev": 4.559}
{"bond": "C-H", "radicals_formed": "C=Cc1cccc(C=[C]CC#N)c1 + hydrogen atom ([H])", "bond_dissociation_enthalpy_ev": 4.774}
{"bond": "C-H", "radicals_formed": "C=Cc1cccc(C=C[CH]C#N)c1 + hydrogen atom ([H])", "bond_dissociation_enthalpy_ev": 3.350}
{"bond": "C-H", "radicals_formed": "C=Cc1[c]c(C=CCC#N)ccc1 + hydrogen atom ([H])", "bond_dissociation_enthalpy_ev": 4.865}